# Deprotonation enthalpies (computed, isolated molecules, 298.15 K, from a machine-learned potential, ±2 kJ/mol)

## COC(C)(C)CS(C)(=O)=O

ion formed	atom	deprotonation enthalpy (kJ/mol)
COC(C)(C)[CH-]S(C)(=O)=O	C	1511.7
[CH2-]S(=O)(=O)CC(C)(C)OC	C	1527.2

## CS(=O)(=O)c1ccc(O)cn1

ion formed	atom	deprotonation enthalpy (kJ/mol)
CS(=O)(=O)c1ccc([O-])cn1	O	1365.5
[CH2-]S(=O)(=O)c1ccc(O)cn1	C	1524.6